## Calculated conformers (isolated molecules, atoms numbered as in the SMILES, hydrogens last, ±0.1 kcal/mol)

### C#CN1C[C@@H]1Cl

conformer,shape,energy above the lowest (kcal/mol)
1,differs in other angles,0.00
2,differs in other angles,1.06

### NS(=O)(=O)[C@@H]1CC[C@@H]2NCCC[C@@H]2O1

conformer,shape,energy above the lowest (kcal/mol)
1,H15-N1-S2-O3 16°; N1-S2-C5-C6 -175°; hydrogen bond N9-H···O4 2.19 Å,0.00
2,H15-N1-S2-O3 2°; N1-S2-C5-C6 -60°; hydrogen bond N9-H···O3 2.21 Å,1.87
3,H15-N1-S2-O3 -173°; N1-S2-C5-C6 173°,2.36
4,H15-N1-S2-O3 19°; N1-S2-C5-C6 -179°,2.72
5,H15-N1-S2-O3 -12°; N1-S2-C5-C6 64°,3.73